Conformers, calculated (isolated molecules, atoms numbered as in the SMILES, hydrogens last, ±0.1 kcal/mol):

Nc1ccc([C@@H]2C=CCC[C@H]2CF)cc1

conformer,shape,ΔE (kcal/mol)
1,H16-N1-C2-C3 28°; C4-C5-C6-C7 -132°; C10-C11-C12-F13 62°,0.00
2,H16-N1-C2-C3 28°; C4-C5-C6-C7 -152°; C10-C11-C12-F13 -172°,1.08
3,H16-N1-C2-C3 29°; C4-C5-C6-C7 58°; C10-C11-C12-F13 -174°,2.76
4,H16-N1-C2-C3 156°; C4-C5-C6-C7 -149°; C10-C11-C12-F13 70°,3.39

Nc1ccc([C@@H]2C=CCC[C@H]2CO)cc1

conformer,shape,ΔE (kcal/mol)
1,H16-N1-C2-C3 -156°; C4-C5-C6-C7 -127°; C10-C11-C12-O13 -160°; C11-C12-O13-H30 -58°,0.00
2,H16-N1-C2-C3 -28°; C4-C5-C6-C7 47°; C10-C11-C12-O13 64°; C11-C12-O13-H30 -68°,0.07
3,H16-N1-C2-C3 156°; C4-C5-C6-C7 -154°; C10-C11-C12-O13 -170°; C11-C12-O13-H30 -173°,1.03
4,H16-N1-C2-C3 155°; C4-C5-C6-C7 33°; C10-C11-C12-O13 -172°; C11-C12-O13-H30 63°,1.12
5,H16-N1-C2-C3 157°; C4-C5-C6-C7 59°; C10-C11-C12-O13 175°; C11-C12-O13-H30 35°,1.78

Nc1ccc([C@@H]2C=CCC[C@H]2N)cc1

conformer,shape,ΔE (kcal/mol)
1,H15-N1-C2-C3 -155°; C4-C5-C6-C7 49°; C10-C11-N12-H27 -62°,0.00
2,H15-N1-C2-C3 157°; C4-C5-C6-C7 51°; C10-C11-N12-H27 176°,0.58
3,H15-N1-C2-C3 155°; C4-C5-C6-C7 29°; C10-C11-N12-H27 64°,1.75
4,H15-N1-C2-C3 -27°; C4-C5-C6-C7 -132°; C10-C11-N12-H27 54°,2.34
5,H15-N1-C2-C3 -155°; C4-C5-C6-C7 33°; C10-C11-N12-H27 -60°,2.38

Nc1ccc([C@@H]2C=CCC[C@@H]2O)cc1

conformer,shape,ΔE (kcal/mol)
1,H15-N1-C2-C3 28°; C4-C5-C6-C7 -148°; C10-C11-O12-H27 -71°,0.00
2,H15-N1-C2-C3 157°; C4-C5-C6-C7 34°; C10-C11-O12-H27 -72°,0.03
3,H15-N1-C2-C3 27°; C4-C5-C6-C7 -146°; C10-C11-O12-H27 -173°,0.06
4,H15-N1-C2-C3 -28°; C4-C5-C6-C7 -149°; C10-C11-O12-H27 -74°,2.25

Nc1ccc([C@@H]2C=CCC[C@H]2O)cc1

conformer,shape,ΔE (kcal/mol)
1,H15-N1-C2-C3 -27°; C4-C5-C6-C7 48°; C10-C11-O12-H27 176°,0.00
2,H15-N1-C2-C3 -156°; C4-C5-C6-C7 29°; C10-C11-O12-H27 71°,1.36
3,H15-N1-C2-C3 28°; C4-C5-C6-C7 -138°; C10-C11-O12-H27 -66°,2.04
4,H15-N1-C2-C3 156°; C4-C5-C6-C7 -151°; C10-C11-O12-H27 -57°,2.38
5,H15-N1-C2-C3 -27°; C4-C5-C6-C7 49°; C10-C11-O12-H27 58°,2.66

Nc1ccc([C@@H]2C=CCC[C@@H]2S)cc1

conformer,shape,ΔE (kcal/mol)
1,H15-N1-C2-C3 -156°; C4-C5-C6-C7 39°; C10-C11-S12-H27 -66°,0.00
2,H15-N1-C2-C3 -27°; C4-C5-C6-C7 33°; C10-C11-S12-H27 175°,1.02
3,H15-N1-C2-C3 -26°; C4-C5-C6-C7 34°; C10-C11-S12-H27 -71°,1.76
4,H15-N1-C2-C3 27°; C4-C5-C6-C7 32°; C10-C11-S12-H27 42°,1.99